Electron affinities of radicals, computed (isolated molecules, 298.15 K, ±2 kJ/mol):

radical	anion	electron affinity (kJ/mol)
COC(=O)[CH]NC(=O)NCN(C)C	COC(=O)[CH-]NC(=O)NCN(C)C	162
COC(=O)[CH]NC(=O)NCN	COC(=O)[CH-]NC(=O)NCN	169
COC(=O)[CH]NC(=O)NCCl	COC(=O)[CH-]NC(=O)NCCl	197
COC(=O)CNC(=O)[N]CN(C)C	COC(=O)CNC(=O)[N-]CN(C)C	255
COC(=O)CNC(=O)[N]CN	COC(=O)CNC(=O)[N-]CN	256
COC(=O)C[N]C(=O)NCN(C)C	COC(=O)C[N-]C(=O)NCN(C)C	261
COC(=O)C[N]C(=O)NCN	COC(=O)C[N-]C(=O)NCN	269
COC(=O)C[N]C(=O)NCCl	COC(=O)C[N-]C(=O)NCCl	310